Calculated vibrations (gas phase, harmonic)

COO, CH4O2:

Frequencies (harmonic, cm-1): 173, 256, 449, 853, 1057, 1181, 1214, 1371, 1457, 1478, 1520, 3033, 3113, 3142, 3792
Zero-point energy: 1.493 eV
Entropy at 298.15 K (vibrations below 60 cm^-1 counted as 60): 270.7 J/(mol K)
Rotational constants (GHz): 42.887, 10.605, 9.201

COc1ccc(COO)cc1, C8H10O3:

Frequencies (harmonic, cm-1): 21, 62, 99, 152, 190, 247, 253, 284, 337, 369, 423, 426, 499, 525, 597, 645, 724, 776, 826, 837, 855, 862, 953, 978, 1000, 1031, 1042, 1083, 1131, 1183, 1195, 1213, 1244, 1269, 1295, 1335, 1350, 1373, 1383, 1455, 1480, 1482, 1507, 1518, 1558, 1631, 1664, 3024, 3049, 3092, 3107, 3161, 3178, 3182, 3209, 3221, 3757
Zero-point energy: 4.609 eV
Entropy at 298.15 K (vibrations below 60 cm^-1 counted as 60): 426.3 J/(mol K)
Rotational constants (GHz): 2.975, 0.539, 0.510

C[S@](=O)COO, C2H6O3S:

Frequencies (harmonic, cm-1): 96, 210, 233, 249, 292, 334, 436, 546, 630, 659, 707, 844, 912, 961, 1000, 1056, 1096, 1258, 1311, 1339, 1434, 1458, 1473, 1503, 3048, 3057, 3134, 3155, 3169, 3537
Zero-point energy: 2.426 eV
Entropy at 298.15 K (vibrations below 60 cm^-1 counted as 60): 344.0 J/(mol K)
Rotational constants (GHz): 4.637, 2.345, 2.001

N#CCOO, C2H3NO2:

Frequencies (harmonic, cm-1): 118, 208, 278, 353, 413, 618, 854, 919, 1025, 1084, 1292, 1384, 1391, 1469, 2298, 3076, 3136, 3761
Zero-point energy: 1.468 eV
Entropy at 298.15 K (vibrations below 60 cm^-1 counted as 60): 309.3 J/(mol K)
Rotational constants (GHz): 11.909, 3.559, 2.960

Nc1ccc(COO)cc1, C7H9NO2:

Frequencies (harmonic, cm-1): 27, 75, 149, 202, 267, 289, 310, 364, 408, 416, 443, 502, 586, 627, 652, 729, 795, 832, 836, 854, 865, 953, 975, 997, 1031, 1040, 1100, 1144, 1197, 1245, 1270, 1309, 1344, 1357, 1375, 1382, 1472, 1482, 1562, 1635, 1658, 1675, 3048, 3105, 3169, 3171, 3185, 3189, 3570, 3673, 3752
Zero-point energy: 4.172 eV
Entropy at 298.15 K (vibrations below 60 cm^-1 counted as 60): 400.9 J/(mol K)
Rotational constants (GHz): 3.326, 0.734, 0.685

O=C(O)COO, C2H4O4:

Frequencies (harmonic, cm-1): 77, 182, 283, 382, 469, 499, 525, 652, 685, 860, 884, 1039, 1118, 1175, 1284, 1332, 1410, 1439, 1454, 1822, 3056, 3119, 3712, 3769
Zero-point energy: 1.936 eV
Entropy at 298.15 K (vibrations below 60 cm^-1 counted as 60): 326.5 J/(mol K)
Rotational constants (GHz): 7.685, 2.572, 2.132